Computed geometry (isolated molecules, Å, at the energy minimum)

35
C12H16FN3OS2
C 1.85 -1.44 2.20
H 0.96 -0.41 3.90
H 2.75 -0.41 3.87
H 0.82 -0.33 -2.55
H -3.35 -0.11 -1.57
H -1.58 -0.43 -3.20
C 1.37 -2.89 2.16
C -1.16 2.42 -2.00
C 1.85 -1.00 3.67
H 0.16 1.14 -0.11
H 0.92 2.19 -2.47
N 0.52 0.36 -0.64
C 0.92 -0.75 0.04
F 3.20 -1.46 1.80
S -2.75 4.26 -1.21
H 1.28 0.44 1.64
H -0.18 1.56 -3.69
C 0.07 0.25 -2.02
C -2.29 1.75 -1.42
S 1.82 -2.55 4.63
O 1.08 -1.83 -0.49
H -4.16 2.41 -0.48
H -2.21 -0.03 -0.25
C -1.28 3.78 -1.94
N 2.01 -3.57 3.28
H 1.64 -3.36 1.21
C -0.02 1.66 -2.61
C -3.22 2.63 -0.96
H -1.19 -1.49 -1.84
C -1.29 -0.44 -2.14
H 3.00 -3.66 3.08
H 0.29 -2.92 2.29
N 1.12 -0.52 1.40
C -2.36 0.25 -1.29
H -0.59 4.52 -2.30

Structure: O=C(N[C@H]1CCc2cscc2C1)N[C@]1(F)CNSC1